# Electron affinities of radicals (calculated, isolated molecules, 298.15 K, from a machine-learned potential, ±3 kJ/mol)

radical: anion, electron affinity (kJ/mol)
CC(C)c1cccc(C(=O)[CH]C(F)(F)F)c1: CC(C)c1cccc(C(=O)[CH-]C(F)(F)F)c1, 282